# Bond lengths and angles, calculated (isolated molecules, atoms numbered as in the SMILES, hydrogens last)

## CC[C@@H]1CC[C@@H](CCl)C1=O

bond: length (Å)
- C1-C2: 1.522
- C2-C3: 1.519
- C3-C4: 1.531
- C4-C5: 1.534
- C5-C6: 1.527
- C6-C7: 1.511
- C7-Cl8: 1.790
- C6-C9: 1.529
- C9=O10: 1.206
- C9-C3: 1.520

angle: value (degrees)
- C1-C2-C3: 112.7
- C2-C3-C4: 117.0
- C2-C3-C9: 113.0
- C4-C3-C9: 103.2
- C3-C4-C5: 104.1
- C4-C5-C6: 103.6
- C5-C6-C7: 118.3
- C5-C6-C9: 104.2
- C7-C6-C9: 112.3
- C6-C7-Cl8: 111.5
- C6-C9-O10: 124.5
- C6-C9-C3: 109.2
- O10-C9-C3: 126.2

## O=C(OO)[C@@H]1C[C@@H](F)CO1

bond: length (Å)
- O1=C2: 1.206
- C2-O3: 1.341
- O3-O4: 1.438
- C2-C5: 1.514
- C5-C6: 1.544
- C6-C7: 1.519
- C7-F8: 1.388
- C7-C9: 1.508
- C9-O10: 1.423
- O10-C5: 1.415

angle: value (degrees)
- O1-C2-O3: 122.9
- O1-C2-C5: 126.0
- O3-C2-C5: 111.1
- C2-O3-O4: 110.5
- C2-C5-C6: 110.1
- C2-C5-O10: 108.8
- C6-C5-O10: 107.2
- C5-C6-C7: 103.0
- C6-C7-F8: 109.2
- C6-C7-C9: 102.6
- F8-C7-C9: 109.5
- C7-C9-O10: 104.5
- C9-O10-C5: 108.6